Proton affinities (computed, gas phase, 298.15 K, ±3 kJ/mol):

CC(=O)Oc1cccc(C(=O)NCF)c1:

{"ion_formed": "CC(=O)Oc1cccc(C(=[OH+])NCF)c1", "atom": "O", "proton_affinity_kj_per_mol": 881}
{"ion_formed": "CC(=[OH+])Oc1cccc(C(=O)NCF)c1", "atom": "O", "proton_affinity_kj_per_mol": 827}

CC(=O)Oc1cccc(C(=O)NCN(C)C)c1:

{"ion_formed": "CC(=O)Oc1cccc(C(=O)NC[NH+](C)C)c1", "atom": "N", "proton_affinity_kj_per_mol": 988}
{"ion_formed": "CC(=[OH+])Oc1cccc(C(=O)NCN(C)C)c1", "atom": "O", "proton_affinity_kj_per_mol": 834}
{"ion_formed": "CC(=O)[OH+]c1cccc(C(=O)NCN(C)C)c1", "atom": "O", "proton_affinity_kj_per_mol": 758}

CC(=O)Oc1cccc(C(=O)NCN)c1:

{"ion_formed": "CC(=O)Oc1cccc(C(=O)NC[NH3+])c1", "atom": "N", "proton_affinity_kj_per_mol": 938}
{"ion_formed": "CC(=O)Oc1cccc(C(=[OH+])NCN)c1", "atom": "O", "proton_affinity_kj_per_mol": 937}
{"ion_formed": "CC(=[OH+])Oc1cccc(C(=O)NCN)c1", "atom": "O", "proton_affinity_kj_per_mol": 836}
{"ion_formed": "CC(=O)[OH+]c1cccc(C(=O)NCN)c1", "atom": "O", "proton_affinity_kj_per_mol": 757}